Conformers, computed (isolated molecules, atoms numbered as in the SMILES, hydrogens last, from a machine-learned potential, ±0.1 kcal/mol)

CN[C@]1(S(C)(=O)=O)C[C@@H](NO)C1:

conformer: shape | relative energy (kcal/mol)
- 1: C1-N2-C3-S4 179°; N2-C3-S4-C5 -61°; C8-C9-N10-O11 166°; C9-N10-O11-H24 126°; hydrogen bond N10-H···O6 2.20 Å | 0.00
- 2: C1-N2-C3-S4 -61°; N2-C3-S4-C5 -163°; C8-C9-N10-O11 63°; C9-N10-O11-H24 -130° | 0.60
- 3: C1-N2-C3-S4 -68°; N2-C3-S4-C5 78°; C8-C9-N10-O11 161°; C9-N10-O11-H24 124°; hydrogen bond N10-H···O7 2.19 Å | 0.73
- 4: C1-N2-C3-S4 63°; N2-C3-S4-C5 -82°; C8-C9-N10-O11 -61°; C9-N10-O11-H24 -125° | 1.21
- 5: C1-N2-C3-S4 -58°; N2-C3-S4-C5 -57°; C8-C9-N10-O11 -62°; C9-N10-O11-H24 -125° | 1.29

C#CCC(=O)/C=C\c1ccc(C(F)(F)F)cc1:

- 1: C2-C3-C4-O5 -133°; C3-C4-C6-C7 -166°; C6-C7-C8-C9 -14°; C10-C11-C12-F13 -169° | 0.00
- 2: C2-C3-C4-O5 134°; C3-C4-C6-C7 164°; C6-C7-C8-C9 16°; C10-C11-C12-F13 -17° | 0.01
- 3: C2-C3-C4-O5 -127°; C3-C4-C6-C7 -179°; C6-C7-C8-C9 33°; C10-C11-C12-F13 -22° | 0.08
- 4: C2-C3-C4-O5 40°; C3-C4-C6-C7 51°; C6-C7-C8-C9 35°; C10-C11-C12-F13 97° | 0.33
- 5: C2-C3-C4-O5 -136°; C3-C4-C6-C7 43°; C6-C7-C8-C9 51°; C10-C11-C12-F13 162° | 0.37